## Computed conformers (isolated molecules, atoms numbered as in the SMILES, hydrogens last, from a machine-learned potential, ±0.4 kJ/mol)

### CSc1ccc(NC(C)=O)o1

conformer	shape	ΔE (kJ/mol)
1	C1-S2-C3-C4 107°; C5-C6-N7-C8 -1°; C6-N7-C8-C9 178°	0.00
2	C1-S2-C3-C4 -119°; C5-C6-N7-C8 -116°; C6-N7-C8-C9 5°	5.74
3	C1-S2-C3-C4 -122°; C5-C6-N7-C8 -118°; C6-N7-C8-C9 4°	5.81
4	C1-S2-C3-C4 3°; C5-C6-N7-C8 0°; C6-N7-C8-C9 -179°	7.60
5	C1-S2-C3-C4 -108°; C5-C6-N7-C8 -10°; C6-N7-C8-C9 2°	10.22

### CSc1ccc(O)o1

conformer	shape	ΔE (kJ/mol)
1	C1-S2-C3-C4 110°; C5-C6-O7-H14 -1°	0.00
2	C1-S2-C3-C4 1°; C5-C6-O7-H14 179°	5.84
3	C1-S2-C3-C4 180°; C5-C6-O7-H14 -177°	12.79

### C[Si](C)(C)c1ccc(C#N)o1

conformer	shape	ΔE (kJ/mol)
1	C1-Si2-C5-C6 0°	0.00
2	C1-Si2-C5-C6 -180°	4.05

### C[Si](C)(C)c1ccc(C2CCC2)o1

conformer	shape	ΔE (kJ/mol)
1	C1-Si2-C5-C6 -1°; C7-C8-C9-C10 -130°	0.00
2	C1-Si2-C5-C6 -118°; C7-C8-C9-C10 1°	2.72
3	C1-Si2-C5-C6 -120°; C7-C8-C9-C10 -52°	5.39

### C[Si](C)(C)c1ccc(CC#N)o1

conformer	shape	ΔE (kJ/mol)
1	C1-Si2-C5-C6 -121°; C7-C8-C9-C10 -1°	0.00
2	C1-Si2-C5-C6 6°; C7-C8-C9-C10 -113°	2.75

### Cc1ccc(-c2ccc(S(C)(=O)=O)o2)cc1

conformer	shape	ΔE (kJ/mol)
1	C4-C5-C6-C7 -175°; C8-C9-S10-C11 -112°	0.00
2	C4-C5-C6-C7 166°; C8-C9-S10-C11 112°	0.01
3	C4-C5-C6-C7 164°; C8-C9-S10-C11 109°	0.14
4	C4-C5-C6-C7 -4°; C8-C9-S10-C11 -111°	0.29